**Conformers of CC[C@]12S[C@H](S)NC[C@@H]1CC[C@@H]2Cc1ccc(S)cc1SC (computed, gas phase, atoms numbered as in the SMILES, hydrogens last, from a machine-learned potential, ±0.004 eV)**

| conformer | shape | energy above the lowest (eV) |
| --- | --- | --- |
| 1 | C1-C2-C3-S4 -41°; S4-C5-S6-H29 52°; C11-C12-C13-C14 67°; C12-C13-C14-C15 -98°; C16-C17-S18-H43 -177°; C2 on C3 axial; C12 on C3 equatorial; S6 on C5 axial; C10 on C9 equatorial | 0.000 |
| 2 | C1-C2-C3-S4 -47°; S4-C5-S6-H29 47°; C11-C12-C13-C14 168°; C12-C13-C14-C15 110°; C16-C17-S18-H43 -1°; C2 on C3 axial; C12 on C3 equatorial; S6 on C5 axial; C10 on C9 equatorial | 0.033 |
| 3 | C1-C2-C3-S4 -45°; S4-C5-S6-H29 171°; C11-C12-C13-C14 164°; C12-C13-C14-C15 105°; C16-C17-S18-H43 0°; C2 on C3 axial; C12 on C3 equatorial; S6 on C5 axial; C10 on C9 equatorial | 0.033 |
| 4 | C1-C2-C3-S4 -40°; S4-C5-S6-H29 -43°; C11-C12-C13-C14 65°; C12-C13-C14-C15 -98°; C16-C17-S18-H43 -179° | 0.039 |
| 5 | C1-C2-C3-S4 58°; S4-C5-S6-H29 169°; C11-C12-C13-C14 65°; C12-C13-C14-C15 -98°; C16-C17-S18-H43 -180° | 0.040 |